## Effects of one substituent (calculated, gas phase, 298.15 K, from a machine-learned potential, ±0.02 eV)

### Bond dissociation enthalpy

substituent       molecule             product                    bond dissociation enthalpy (eV)
trifluoromethoxy  CN(C)C(F)COC(F)(F)F  CN(C)[CH]COC(F)(F)F + [F]  4.705
carboxy           CN(C)C(F)CC(=O)O     CN(C)[CH]CC(=O)O + [F]     4.858
2-thienyl         CN(C)C(F)Cc1cccs1    CN(C)[CH]Cc1cccs1 + [F]    4.893
propynyl          CC#CCC(F)N(C)C       CC#CC[CH]N(C)C + [F]       4.914
H                 CC(F)N(C)C           C[CH]N(C)C + [F]           4.926
carboxymethyl     CN(C)C(F)CCC(=O)O    CN(C)[CH]CCC(=O)O + [F]    4.934

### Deprotonation enthalpy

substituent      molecule                 product                      deprotonation enthalpy (eV)
nitro            O=[N+]([O-])CSCC(F)(F)F  O=[N+]([O-])[CH-]SCC(F)(F)F  14.669
formyl           O=CCSCC(F)(F)F           O=C[CH-]SCC(F)(F)F           14.984
methylsulfonyl   CS(=O)(=O)CSCC(F)(F)F    CS(=O)(=O)[CH-]SCC(F)(F)F    15.037
acetyl           CC(=O)CSCC(F)(F)F        CC(=O)[CH-]SCC(F)(F)F        15.083
cyano            N#CCSCC(F)(F)F           N#C[CH-]SCC(F)(F)F           15.122
methoxycarbonyl  COC(=O)CSCC(F)(F)F       COC(=O)[CH-]SCC(F)(F)F       15.224
carbamoyl        NC(=O)CSCC(F)(F)F        NC(=O)[CH-]SCC(F)(F)F        15.349
methylsulfinyl   CS(=O)CSCC(F)(F)F        CS(=O)[CH-]SCC(F)(F)F        15.355

substituent  molecule                            product                             deprotonation enthalpy (eV)
nitro        CS(=O)(=O)c1ccc([N+](=O)[O-])[nH]1  CS(=O)(=O)c1ccc([N+](=O)[O-])[n-]1  13.819
cyano        CS(=O)(=O)c1ccc(C#N)[nH]1           CS(=O)(=O)c1ccc(C#N)[n-]1           13.904
fluoro       CS(=O)(=O)c1ccc(F)[nH]1             CS(=O)(=O)c1ccc(F)[n-]1             14.219
phenyl       CS(=O)(=O)c1ccc(-c2ccccc2)[nH]1     CS(=O)(=O)c1ccc(-c2ccccc2)[n-]1     14.386
vinyl        C=Cc1ccc(S(C)(=O)=O)[nH]1           C=Cc1ccc(S(C)(=O)=O)[n-]1           14.508
aminomethyl  CS(=O)(=O)c1ccc(CN)[nH]1            CS(=O)(=O)c1ccc(CN)[n-]1            14.588
amino        CS(=O)(=O)c1ccc(N)[nH]1             CS(=O)(=O)c1ccc(N)[n-]1             14.604
tert-butyl   CC(C)(C)c1ccc(S(C)(=O)=O)[nH]1      CC(C)(C)c1ccc(S(C)(=O)=O)[n-]1      14.613